## Conformers (computed, gas phase, atoms numbered as in the SMILES, hydrogens last, ±0.4 kJ/mol)

### O=[N+]([O-])c1ccc([SiH2]OC[C@H]2CO2)cc1

conformer: shape | energy above the lowest (kJ/mol)
- 1: O1-N2-C4-C5 -179°; C6-C7-Si8-O9 -103°; C7-Si8-O9-C10 109°; Si8-O9-C10-C11 -75°; O9-C10-C11-C12 -24° | 0.00
- 2: O1-N2-C4-C5 -1°; C6-C7-Si8-O9 -100°; C7-Si8-O9-C10 47°; Si8-O9-C10-C11 70°; O9-C10-C11-C12 -145° | 1.93
- 3: O1-N2-C4-C5 -1°; C6-C7-Si8-O9 -76°; C7-Si8-O9-C10 -87°; Si8-O9-C10-C11 68°; O9-C10-C11-C12 -149° | 4.21
- 4: O1-N2-C4-C5 -179°; C6-C7-Si8-O9 -71°; C7-Si8-O9-C10 -84°; Si8-O9-C10-C11 68°; O9-C10-C11-C12 -149° | 4.26
- 5: O1-N2-C4-C5 179°; C6-C7-Si8-O9 152°; C7-Si8-O9-C10 -57°; Si8-O9-C10-C11 144°; O9-C10-C11-C12 -149° | 5.51

### COC(=O)C[C@H](C#N)c1cccs1

- 1: C1-O2-C3-O4 1°; O2-C3-C5-C6 -158°; C3-C5-C6-C7 -162°; C5-C6-C9-C10 105° | 0.00
- 2: C1-O2-C3-O4 1°; O2-C3-C5-C6 -151°; C3-C5-C6-C7 -167°; C5-C6-C9-C10 -93° | 0.56
- 3: C1-O2-C3-O4 0°; O2-C3-C5-C6 155°; C3-C5-C6-C7 -68°; C5-C6-C9-C10 109° | 2.00
- 4: C1-O2-C3-O4 0°; O2-C3-C5-C6 156°; C3-C5-C6-C7 -67°; C5-C6-C9-C10 -120° | 4.45
- 5: C1-O2-C3-O4 -1°; O2-C3-C5-C6 168°; C3-C5-C6-C7 63°; C5-C6-C9-C10 101° | 8.07

### O=C(NCc1ccccc1)OCO

- 1: O1-C2-N3-C4 9°; C2-N3-C4-C5 89°; N3-C4-C5-C6 -76°; O1-C2-O11-C12 -3°; C2-O11-C12-O13 68°; hydrogen bond O13-H···O1 2.17 Å | 0.00
- 2: O1-C2-N3-C4 -8°; C2-N3-C4-C5 -98°; N3-C4-C5-C6 -121°; O1-C2-O11-C12 -3°; C2-O11-C12-O13 68°; hydrogen bond O13-H···O1 2.18 Å | 0.25
- 3: O1-C2-N3-C4 12°; C2-N3-C4-C5 89°; N3-C4-C5-C6 -77°; O1-C2-O11-C12 3°; C2-O11-C12-O13 -68°; hydrogen bond O13-H···O1 2.18 Å | 0.37
- 4: O1-C2-N3-C4 8°; C2-N3-C4-C5 -174°; N3-C4-C5-C6 -97°; O1-C2-O11-C12 2°; C2-O11-C12-O13 -67°; hydrogen bond O13-H···O1 2.16 Å | 3.22
- 5: O1-C2-N3-C4 169°; C2-N3-C4-C5 -92°; N3-C4-C5-C6 -121°; O1-C2-O11-C12 1°; C2-O11-C12-O13 -68°; hydrogen bond O13-H···O1 2.17 Å | 5.72

### Cc1ccc(COC(=S)CC(F)F)cc1

- 1: C4-C5-C6-O7 -114°; C5-C6-O7-C8 -179°; C6-O7-C8-S9 -2°; O7-C8-C10-C11 -115°; C8-C10-C11-F12 64° | 0.00
- 2: C4-C5-C6-O7 -48°; C5-C6-O7-C8 -78°; C6-O7-C8-S9 -4°; O7-C8-C10-C11 -104°; C8-C10-C11-F12 -179° | 0.34
- 3: C4-C5-C6-O7 113°; C5-C6-O7-C8 177°; C6-O7-C8-S9 1°; O7-C8-C10-C11 -130°; C8-C10-C11-F12 67° | 1.10
- 4: C4-C5-C6-O7 -92°; C5-C6-O7-C8 -178°; C6-O7-C8-S9 -1°; O7-C8-C10-C11 -49°; C8-C10-C11-F12 -63° | 1.20

### O/N=C\c1ccn[nH]1

- 1: H9-O1-N2-C3 180°; N2-C3-C4-C5 -180°; hydrogen bond N8-H···O1 2.10 Å | 0.00
- 2: H9-O1-N2-C3 -180°; N2-C3-C4-C5 0° | 12.93

### COc1ccc(C[C@H](N)[C@H]2CO2)cc1

- 1: C1-O2-C3-C4 0°; C5-C6-C7-C8 98°; C6-C7-C8-N9 -64°; C7-C8-N9-H23 -179°; C7-C8-C10-C11 92° | 0.00
- 2: C1-O2-C3-C4 -179°; C5-C6-C7-C8 89°; C6-C7-C8-N9 62°; C7-C8-N9-H23 -56°; C7-C8-C10-C11 95° | 2.03
- 3: C1-O2-C3-C4 -1°; C5-C6-C7-C8 -82°; C6-C7-C8-N9 -65°; C7-C8-N9-H23 174°; C7-C8-C10-C11 -144° | 2.74
- 4: C1-O2-C3-C4 -180°; C5-C6-C7-C8 89°; C6-C7-C8-N9 62°; C7-C8-N9-H23 -61°; C7-C8-C10-C11 -138° | 2.98
- 5: C1-O2-C3-C4 0°; C5-C6-C7-C8 91°; C6-C7-C8-N9 61°; C7-C8-N9-H23 180°; C7-C8-C10-C11 -139° | 3.10